Calculated conformers (isolated molecules, atoms numbered as in the SMILES, hydrogens last, from a machine-learned potential, ±0.1 kcal/mol)

C[C@]1(C#C[C@H]2CC[C@H](CNN)[C@H]2CS(N)(=O)=O)C[C@@H]1C(F)F

conformer: shape | ΔE (kcal/mol)
1: C7-C8-C9-N10 71°; C8-C9-N10-N11 75°; C9-N10-N11-H35 22°; C8-C12-C13-S14 -71°; C12-C13-S14-N15 -61° | 0.00
2: C7-C8-C9-N10 -179°; C8-C9-N10-N11 -179°; C9-N10-N11-H35 84°; C8-C12-C13-S14 -147°; C12-C13-S14-N15 72° | 0.53
3: C7-C8-C9-N10 70°; C8-C9-N10-N11 75°; C9-N10-N11-H35 -155°; C8-C12-C13-S14 -163°; C12-C13-S14-N15 -178° | 0.79
4: C7-C8-C9-N10 176°; C8-C9-N10-N11 -77°; C9-N10-N11-H35 87°; C8-C12-C13-S14 -167°; C12-C13-S14-N15 -70° | 0.95

C[C@]1(C#C[C@H]2CC[C@@H](CNN)[C@@H]2CS(N)(=O)=O)C[C@H]1C(F)F

1: C7-C8-C9-N10 -65°; C8-C9-N10-N11 -73°; C9-N10-N11-H35 92°; C8-C12-C13-S14 -56°; C12-C13-S14-N15 -176° | 0.00
2: C7-C8-C9-N10 -173°; C8-C9-N10-N11 -97°; C9-N10-N11-H35 93°; C8-C12-C13-S14 81°; C12-C13-S14-N15 -65°; hydrogen bond N11-H···O17 2.11 Å | 1.34
3: C7-C8-C9-N10 52°; C8-C9-N10-N11 -96°; C9-N10-N11-H35 86°; C8-C12-C13-S14 165°; C12-C13-S14-N15 -63° | 1.47
4: C7-C8-C9-N10 -175°; C8-C9-N10-N11 -177°; C9-N10-N11-H35 -85°; C8-C12-C13-S14 169°; C12-C13-S14-N15 73° | 2.74
5: C7-C8-C9-N10 -73°; C8-C9-N10-N11 -176°; C9-N10-N11-H35 -88°; C8-C12-C13-S14 78°; C12-C13-S14-N15 -70° | 4.67

C[C@]1(C#CF)CCN[C@H](CN)[C@H]1N

1: N8-C9-C10-N11 51°; C9-C10-N11-H25 -91°; C9-C12-N13-H28 -169°; C1 on C2 equatorial; C3 on C2 axial; C10 on C9 equatorial; N13 on C12 equatorial | 0.00
2: N8-C9-C10-N11 161°; C9-C10-N11-H25 55°; C9-C12-N13-H28 -167°; C1 on C2 equatorial; C3 on C2 axial; C10 on C9 equatorial; N13 on C12 equatorial; hydrogen bond N11-H···N13 2.28 Å | 0.78
3: N8-C9-C10-N11 169°; C9-C10-N11-H25 -63°; C9-C12-N13-H28 72°; C1 on C2 equatorial; C3 on C2 axial; C10 on C9 equatorial; N13 on C12 equatorial; hydrogen bond N13-H···N11 2.17 Å | 1.07
4: N8-C9-C10-N11 60°; C9-C10-N11-H25 -168°; C9-C12-N13-H28 -72°; C1 on C2 equatorial; C3 on C2 axial; C10 on C9 equatorial; N13 on C12 equatorial | 1.51
5: N8-C9-C10-N11 166°; C9-C10-N11-H25 179°; C9-C12-N13-H28 73°; C1 on C2 equatorial; C3 on C2 axial; C10 on C9 equatorial; N13 on C12 equatorial; hydrogen bond N13-H···N11 2.15 Å | 1.95

C[C@]1(C#Cc2cccnn2)[C@H]([Si](C)(C)C)[C@@]1(F)CO

1: C2-C11-Si12-C13 -53°; C11-C16-C18-O19 13°; C16-C18-O19-H38 104°; hydrogen bond O19-H···N10 2.14 Å | 0.00
2: C2-C11-Si12-C13 65°; C11-C16-C18-O19 11°; C16-C18-O19-H38 104°; hydrogen bond O19-H···N10 2.12 Å | 0.02
3: C2-C11-Si12-C13 56°; C11-C16-C18-O19 156°; C16-C18-O19-H38 58° | 1.85
4: C2-C11-Si12-C13 -67°; C11-C16-C18-O19 -77°; C16-C18-O19-H38 -63° | 2.25
5: C2-C11-Si12-C13 61°; C11-C16-C18-O19 -74°; C16-C18-O19-H38 65° | 2.80

C[C@]1(C#Cc2cccnn2)[C@@H]([Si](C)(C)C)[C@]1(F)CO

1: C2-C11-Si12-C13 61°; C11-C16-C18-O19 -153°; C16-C18-O19-H38 -57° | 0.00
2: C2-C11-Si12-C13 -180°; C11-C16-C18-O19 -153°; C16-C18-O19-H38 -56° | 0.22
3: C2-C11-Si12-C13 -179°; C11-C16-C18-O19 78°; C16-C18-O19-H38 59° | 0.71
4: C2-C11-Si12-C13 59°; C11-C16-C18-O19 -152°; C16-C18-O19-H38 -55° | 1.14

C[C@]1(C#N)[C@H](/C(Br)=C(\F)C(F)(F)F)N[C@@H]1S(N)(=O)=O

1: C2-C5-C6-Br7 -104°; C6-C8-C10-F11 180°; N14-C15-S16-N17 69°; C15-S16-N17-H26 113° | 0.00
2: C2-C5-C6-Br7 -105°; C6-C8-C10-F11 61°; N14-C15-S16-N17 -174°; C15-S16-N17-H26 -107° | 0.48
3: C2-C5-C6-Br7 67°; C6-C8-C10-F11 -177°; N14-C15-S16-N17 69°; C15-S16-N17-H26 112° | 0.69
4: C2-C5-C6-Br7 68°; C6-C8-C10-F11 -59°; N14-C15-S16-N17 -47°; C15-S16-N17-H26 -128° | 1.02
5: C2-C5-C6-Br7 -93°; C6-C8-C10-F11 -59°; N14-C15-S16-N17 80°; C15-S16-N17-H26 -117° | 1.23